# Torsional energies (calculated, gas phase, the rest relaxed at each angle, atoms numbered as in the SMILES, hydrogens last, from a machine-learned potential, ±0.4 kJ/mol)

## CC(=O)C/C=C/Br

C2-C4-C5-C6 angle (degrees): torsional energy (kJ/mol)
-120: 0
-60: 8
0: 6
60: 8
120: 0
180: 5

## COc1cccc(/C=C/[SiH3])c1

C6-C7-C8-C9 angle (degrees): torsional energy (kJ/mol)
-120: 11
-60: 11
0: 1
60: 11
120: 11
180: 0

## C1=CC(Cc2ccccc2)C=CC1

C2-C3-C4-C5 angle (degrees): torsional energy (kJ/mol)
-120: 16
-60: 0
0: 21
60: 0
120: 16
180: 0